Calculated positions (Å), a relaxed molecule. Atoms in the order of the SMILES, hydrogens last

CCc1cc(C(C)=O)[nH]n1:

atom x y z
C1 1.838 -2.010 -1.708
C2 0.564 -1.253 -2.077
C3 -0.154 -0.740 -0.873
C4 0.021 0.485 -0.201
C5 -0.852 0.431 0.872
C6 -1.190 1.361 1.957
C7 -0.472 2.681 1.986
O8 -2.026 1.048 2.786
N9 -1.469 -0.768 0.790
N10 -1.068 -1.494 -0.255
H11 2.523 -1.368 -1.155
H12 1.600 -2.867 -1.081
H13 2.351 -2.368 -2.600
H14 0.806 -0.415 -2.732
H15 -0.110 -1.909 -2.626
H16 0.682 1.292 -0.464
H17 -0.643 3.219 1.055
H18 -0.831 3.267 2.826
H19 0.602 2.517 2.079
H20 -2.173 -1.108 1.420

Bonds of each atom but hydrogen, with their lengths:
C1: C2 1.527, H11 1.090, H12 1.088, H13 1.089
C2: C1 1.527, C3 1.493, H14 1.091, H15 1.089
C3: C2 1.493, C4 1.408, N10 1.336
C4: C3 1.408, C5 1.384, H16 1.076
C5: C4 1.384, C6 1.468, N9 1.351
C6: C5 1.468, C7 1.503, O8 1.218
C7: C6 1.503, H17 1.089, H18 1.085, H19 1.090
O8: C6 1.218
N9: C5 1.351, N10 1.334, H20 1.004
N10: C3 1.336, N9 1.334